# Conformers (calculated, gas phase, atoms numbered as in the SMILES, hydrogens last, ±0.4 kJ/mol)

## O/N=C\[C@@H]1CCCc2nc(O)oc2C1

conformer: shape, energy above the lowest (kJ/mol)
1: H15-O1-N2-C3 -178°; N2-C3-C4-C5 -79°; N9-C10-O11-H24 0°, 0.00
2: H15-O1-N2-C3 -178°; N2-C3-C4-C5 -76°; N9-C10-O11-H24 -1°, 0.30
3: H15-O1-N2-C3 179°; N2-C3-C4-C5 -155°; N9-C10-O11-H24 0°, 0.46
4: H15-O1-N2-C3 -179°; N2-C3-C4-C5 -115°; N9-C10-O11-H24 0°, 2.61

## O/N=C\C1CCN([C@@H](O)n2ncnn2)CC1

1: H17-O1-N2-C3 178°; N2-C3-C4-C5 81°; C6-N7-C8-O9 -55°; N7-C8-O9-H25 85°; N7-C8-N10-N11 76°; C3 on C4 equatorial; C8 on N7 equatorial, 0.00
2: H17-O1-N2-C3 180°; N2-C3-C4-C5 -63°; C6-N7-C8-O9 168°; N7-C8-O9-H25 94°; N7-C8-N10-N11 -91°; C3 on C4 equatorial; C8 on N7 equatorial; hydrogen bond O9-H···N11 2.16 Å, 6.51
3: H17-O1-N2-C3 -180°; N2-C3-C4-C5 -63°; C6-N7-C8-O9 -53°; N7-C8-O9-H25 83°; N7-C8-N10-N11 78°; C3 on C4 equatorial; C8 on N7 equatorial, 9.03
4: H17-O1-N2-C3 -178°; N2-C3-C4-C5 -81°; C6-N7-C8-O9 65°; N7-C8-O9-H25 52°; N7-C8-N10-N11 -68°, 21.27
5: H17-O1-N2-C3 -178°; N2-C3-C4-C5 160°; C6-N7-C8-O9 169°; N7-C8-O9-H25 91°; N7-C8-N10-N11 78°; hydrogen bond O9-H···N14 2.17 Å, 23.22

## O/N=C/[C@@H]1CCN[C@@H](/C=N/O)C1

1: H13-O1-N2-C3 179°; N2-C3-C4-C5 129°; N7-C8-C9-N10 -117°; C9-N10-O11-H23 180°; C3 on C4 axial; C9 on C8 equatorial, 0.00
2: H13-O1-N2-C3 179°; N2-C3-C4-C5 -117°; N7-C8-C9-N10 -118°; C9-N10-O11-H23 180°; C3 on C4 axial; C9 on C8 equatorial, 2.77
3: H13-O1-N2-C3 -180°; N2-C3-C4-C5 132°; N7-C8-C9-N10 -11°; C9-N10-O11-H23 -178°; C3 on C4 axial; C9 on C8 equatorial, 3.30
4: H13-O1-N2-C3 180°; N2-C3-C4-C5 -6°; N7-C8-C9-N10 131°; C9-N10-O11-H23 179°; C3 on C4 axial; C9 on C8 equatorial, 6.74

## O/N=C\[C@@H]1CCN[C@@H](/C=N\O)C1

1: H13-O1-N2-C3 179°; N2-C3-C4-C5 -161°; N7-C8-C9-N10 -114°; C9-N10-O11-H23 -180°; C3 on C4 axial; C9 on C8 equatorial, 0.00
2: H13-O1-N2-C3 -178°; N2-C3-C4-C5 -76°; N7-C8-C9-N10 -159°; C9-N10-O11-H23 178°; C3 on C4 axial; C9 on C8 equatorial, 1.08
3: H13-O1-N2-C3 179°; N2-C3-C4-C5 -160°; N7-C8-C9-N10 -158°; C9-N10-O11-H23 177°; C3 on C4 axial; C9 on C8 equatorial, 3.00
4: H13-O1-N2-C3 177°; N2-C3-C4-C5 -163°; N7-C8-C9-N10 42°; C9-N10-O11-H23 -14°; C3 on C4 axial; C9 on C8 equatorial; hydrogen bond O11-H···N7 1.83 Å, 5.23
5: H13-O1-N2-C3 178°; N2-C3-C4-C5 -162°; N7-C8-C9-N10 57°; C9-N10-O11-H23 -179°; C3 on C4 axial; C9 on C8 equatorial; hydrogen bond N7-H···O11 2.17 Å, 6.63

## O/N=C/[C@@H]1CCN[C@@H](/C=N/O)O1

1: H13-O1-N2-C3 179°; N2-C3-C4-C5 -114°; N7-C8-C9-N10 -19°; C9-N10-O11-H23 -180°; C3 on C4 equatorial; C9 on C8 axial, 0.00
2: H13-O1-N2-C3 -178°; N2-C3-C4-C5 -14°; N7-C8-C9-N10 -18°; C9-N10-O11-H23 -180°; C3 on C4 equatorial; C9 on C8 axial, 2.10
3: H13-O1-N2-C3 178°; N2-C3-C4-C5 -114°; N7-C8-C9-N10 12°; C9-N10-O11-H23 179°, 5.00

## O/N=C/[C@@H]1CCN[C@H](/C=N/O)O1

1: H13-O1-N2-C3 179°; N2-C3-C4-C5 -112°; N7-C8-C9-N10 -5°; C9-N10-O11-H23 -178°; C3 on C4 equatorial; C9 on C8 equatorial, 0.00
2: H13-O1-N2-C3 -179°; N2-C3-C4-C5 -11°; N7-C8-C9-N10 121°; C9-N10-O11-H23 -180°; C3 on C4 equatorial; C9 on C8 equatorial, 0.31
3: H13-O1-N2-C3 178°; N2-C3-C4-C5 -111°; N7-C8-C9-N10 109°; C9-N10-O11-H23 -179°; C3 on C4 equatorial; C9 on C8 equatorial, 4.77
4: H13-O1-N2-C3 -179°; N2-C3-C4-C5 -14°; N7-C8-C9-N10 111°; C9-N10-O11-H23 -179°; C3 on C4 equatorial; C9 on C8 equatorial, 5.82